**Calculated bond dissociation enthalpies (isolated molecules, 298.15 K, some bonds left out, ±2 kJ/mol)**

CN(C)C(O)C(=O)OCC(F)(F)F:

bond: radicals formed; bond dissociation enthalpy (kJ/mol)
C-F: CN(C)C(O)C(=O)OC[C](F)F + [F]; 530
O-H: CN(C)C([O])C(=O)OCC(F)(F)F + [H]; 461
C-H: CN(C)C(O)C(=O)O[CH]C(F)(F)F + [H]; 421
C-O: CN(C)C(O)[C]=O + [O]CC(F)(F)F; 419
C-H: [CH2]N(C)C(O)C(=O)OCC(F)(F)F + [H]; 405
C-C: [CH2]OC(=O)C(O)N(C)C + F[C](F)F; 402
C-C: CN(C)[CH]O + O=[C]OCC(F)(F)F; 370
C-N: [CH3] + C[N]C(O)C(=O)OCC(F)(F)F; 342
C-H: CN(C)[C](O)C(=O)OCC(F)(F)F + [H]; 336
C-O: CN(C)[CH]C(=O)OCC(F)(F)F + [OH]; 333
C-N: C[N]C + O=C([CH]O)OCC(F)(F)F; 284

CCOc1cc(C(=O)C2CCC3NCCC3C2)cnn1:

C-H: CCOc1[c]c(C(=O)C2CCC3NCCC3C2)cnn1 + [H]; 465
C-H: CCOc1cc(C(=O)C2CCC3NCCC3C2)[c]nn1 + [H]; 451
C-O: CC[O] + O=C(c1c[c]nnc1)C1CCC2NCCC2C1; 440
C-H: [CH2]COc1cc(C(=O)C2CCC3NCCC3C2)cnn1 + [H]; 429
C-H: CCOc1cc(C(=O)C2C[CH]C3NCCC3C2)cnn1 + [H]; 417
C-H: CCOc1cc(C(=O)C2[CH]C3CCNC3CC2)cnn1 + [H]; 415
C-H: CCOc1cc(C(=O)C2[CH]CC3NCCC3C2)cnn1 + [H]; 414
C-H: C[CH]Oc1cc(C(=O)C2CCC3NCCC3C2)cnn1 + [H]; 411
C-H: CCOc1cc(C(=O)C2CCC3NC[CH]C3C2)cnn1 + [H]; 409
C-H: CCOc1cc(C(=O)C2CCC3NCC[C]3C2)cnn1 + [H]; 399
C-C: CCOc1c[c]cnn1 + O=[C]C1CCC2NCCC2C1; 395
N-H: CCOc1cc(C(=O)C2CCC3[N]CCC3C2)cnn1 + [H]; 382
C-H: CCOc1cc(C(=O)C2CC[C]3NCCC3C2)cnn1 + [H]; 380
C-H: CCOc1cc(C(=O)[C]2CCC3NCCC3C2)cnn1 + [H]; 378
C-H: CCOc1cc(C(=O)C2CCC3N[CH]CC3C2)cnn1 + [H]; 376
C-C: [CH3] + [CH2]Oc1cc(C(=O)C2CCC3NCCC3C2)cnn1; 376
C-C: CCOc1cc([C]=O)cnn1 + [CH]1CCC2NCCC2C1; 356
C-O: [CH2]C + [O]c1cc(C(=O)C2CCC3NCCC3C2)cnn1; 329

CN(CC#N)C(=O)CC(F)(F)F:

C-F: CN(CC#N)C(=O)C[C](F)F + [F]; 529
C-C: [CH2]N(C)C(=O)CC(F)(F)F + [C]#N; 458
C-H: CN(CC#N)C(=O)[CH]C(F)(F)F + [H]; 421
C-H: [CH2]N(CC#N)C(=O)CC(F)(F)F + [H]; 395
C-C: [CH2]C(=O)N(C)CC#N + F[C](F)F; 392
C-N: [CH3] + N#CC[N]C(=O)CC(F)(F)F; 381
C-N: C[N]CC#N + O=[C]CC(F)(F)F; 380
C-C: CN([C]=O)CC#N + [CH2]C(F)(F)F; 358
C-H: CN([CH]C#N)C(=O)CC(F)(F)F + [H]; 356
C-N: C[N]C(=O)CC(F)(F)F + [CH2]C#N; 330

CSc1ccc(C)cc1:

C-H: CSc1c[c]c(C)cc1 + [H]; 470
C-H: CSc1[c]cc(C)cc1 + [H]; 466
C-C: CSc1cc[c]cc1 + [CH3]; 431
C-H: [CH2]Sc1ccc(C)cc1 + [H]; 389
C-H: [CH2]c1ccc(SC)cc1 + [H]; 367
C-S: C[S] + Cc1cc[c]cc1; 358
C-S: [CH3] + Cc1ccc([S])cc1; 274